**Tautomers, computed (isolated molecules, 298.15 K, from a machine-learned potential, ±0.6 kcal/mol)**

tautomer A: tautomer B | ΔH (A to B) (kcal/mol) | ΔG (A to B) (kcal/mol)
- O=C(CO)ON=COC(F)(F)F: O=CC(O)ON=COC(F)(F)F | 13.0 | 13.7
- O=C(CO)ON=COC(F)(F)F: OC=C(O)ON=COC(F)(F)F | 23.0 | 23.4
- O=C(COc1ccccc1)ON=CS: OC(=COc1ccccc1)ON=CS | 22.6 | 22.0
- O=C(COc1ccccc1)ON=CS: OC(=COc1ccccc1)ONC=S | 27.3 | 26.4
- O=C(COc1ccccc1)ON=CS: O=C(COc1ccccc1)ONC=S | 5.6 | 5.0